**Computed conformers (gas phase, atoms numbered as in the SMILES, hydrogens last, ±0.1 kcal/mol)**

CC(=O)OCOC(=O)c1cccc(C#N)c1

conformer	shape	energy above the lowest (kcal/mol)
1	C1-C2-O4-C5 -179°; C2-O4-C5-O6 80°; O4-C5-O6-C7 83°; C5-O6-C7-O8 3°; O6-C7-C9-C10 -175°	0.00
2	C1-C2-O4-C5 179°; C2-O4-C5-O6 -81°; O4-C5-O6-C7 -180°; C5-O6-C7-O8 3°; O6-C7-C9-C10 -177°	0.75
3	C1-C2-O4-C5 -180°; C2-O4-C5-O6 -81°; O4-C5-O6-C7 -178°; C5-O6-C7-O8 3°; O6-C7-C9-C10 5°	1.01
4	C1-C2-O4-C5 -178°; C2-O4-C5-O6 178°; O4-C5-O6-C7 -81°; C5-O6-C7-O8 -2°; O6-C7-C9-C10 178°	1.09

CC(=O)OCOC(=O)c1cccc(C(C)=O)c1

conformer	shape	energy above the lowest (kcal/mol)
1	C1-C2-O4-C5 178°; C2-O4-C5-O6 -79°; O4-C5-O6-C7 -83°; C5-O6-C7-O8 -4°; O6-C7-C9-C10 -3°	0.00
2	C1-C2-O4-C5 -178°; C2-O4-C5-O6 82°; O4-C5-O6-C7 80°; C5-O6-C7-O8 2°; O6-C7-C9-C10 179°	0.96
3	C1-C2-O4-C5 178°; C2-O4-C5-O6 -79°; O4-C5-O6-C7 -82°; C5-O6-C7-O8 -4°; O6-C7-C9-C10 -3°	0.97
4	C1-C2-O4-C5 -179°; C2-O4-C5-O6 80°; O4-C5-O6-C7 174°; C5-O6-C7-O8 -3°; O6-C7-C9-C10 174°	1.12
5	C1-C2-O4-C5 178°; C2-O4-C5-O6 -178°; O4-C5-O6-C7 81°; C5-O6-C7-O8 2°; O6-C7-C9-C10 2°	1.20

CC(=O)OCOC(=O)c1cccc(C(F)(F)F)c1

conformer	shape	energy above the lowest (kcal/mol)
1	C1-C2-O4-C5 178°; C2-O4-C5-O6 -80°; O4-C5-O6-C7 -82°; C5-O6-C7-O8 -4°; O6-C7-C9-C10 -2°	0.00
2	C1-C2-O4-C5 179°; C2-O4-C5-O6 -80°; O4-C5-O6-C7 -85°; C5-O6-C7-O8 -3°; O6-C7-C9-C10 -5°	0.00
3	C1-C2-O4-C5 180°; C2-O4-C5-O6 -81°; O4-C5-O6-C7 -84°; C5-O6-C7-O8 -2°; O6-C7-C9-C10 178°	0.01
4	C1-C2-O4-C5 -179°; C2-O4-C5-O6 -81°; O4-C5-O6-C7 -178°; C5-O6-C7-O8 2°; O6-C7-C9-C10 5°	1.07
5	C1-C2-O4-C5 178°; C2-O4-C5-O6 -175°; O4-C5-O6-C7 80°; C5-O6-C7-O8 3°; O6-C7-C9-C10 -179°	1.09

CC(=O)OCOC(=O)c1cccc(C(N)=O)c1

conformer	shape	energy above the lowest (kcal/mol)
1	C1-C2-O4-C5 180°; C2-O4-C5-O6 -77°; O4-C5-O6-C7 -83°; C5-O6-C7-O8 -4°; O6-C7-C9-C10 178°	0.00
2	C1-C2-O4-C5 178°; C2-O4-C5-O6 -80°; O4-C5-O6-C7 -83°; C5-O6-C7-O8 -4°; O6-C7-C9-C10 -5°	0.12
3	C1-C2-O4-C5 179°; C2-O4-C5-O6 -81°; O4-C5-O6-C7 -180°; C5-O6-C7-O8 2°; O6-C7-C9-C10 1°	1.19
4	C1-C2-O4-C5 -177°; C2-O4-C5-O6 79°; O4-C5-O6-C7 82°; C5-O6-C7-O8 4°; O6-C7-C9-C10 3°	1.22
5	C1-C2-O4-C5 178°; C2-O4-C5-O6 -178°; O4-C5-O6-C7 81°; C5-O6-C7-O8 3°; O6-C7-C9-C10 3°	1.32